## Enthalpies of homolysis, calculated (isolated molecules, 298.15 K, machine-learned potential, ±2 kJ/mol)

### O=C(O)c1c(N=Cc2cnc[nH]2)cc(Cl)cc1C(F)(F)F

| bond | radicals formed | enthalpy of homolysis (kJ/mol) |
| --- | --- | --- |
| C-C | [CH]=Nc1cc(Cl)cc(C(F)(F)F)c1C(=O)O + [c]1cnc[nH]1 | 501.3 |
| C-F | O=C(O)c1c(N=Cc2cnc[nH]2)cc(Cl)cc1[C](F)F + [F] (fluorine atom) | 495.1 |
| C-H | O=C(O)c1c(N=Cc2cn[c][nH]2)cc(Cl)cc1C(F)(F)F + [H] (hydrogen atom) | 491.4 |
| C-H | O=C(O)c1c(N=Cc2[c]nc[nH]2)cc(Cl)cc1C(F)(F)F + [H] (hydrogen atom) | 490.9 |
| C-H | O=C(O)c1c(C(F)(F)F)[c]c(Cl)cc1N=Cc1cnc[nH]1 + [H] (hydrogen atom) | 487.8 |
| C-H | O=C(O)c1c(N=Cc2cnc[nH]2)[c]c(Cl)cc1C(F)(F)F + [H] (hydrogen atom) | 482.0 |
| O-H | [O]C(=O)c1c(N=Cc2cnc[nH]2)cc(Cl)cc1C(F)(F)F + [H] (hydrogen atom) | 455.2 |
| C-O | O=[C]c1c(N=Cc2cnc[nH]2)cc(Cl)cc1C(F)(F)F + [OH] (hydroxyl radical) | 448.8 |
| C-C | O=C(O)c1[c]cc(Cl)cc1N=Cc1cnc[nH]1 + F[C](F)F | 440.7 |
| C-C | O=[C]O + FC(F)(F)c1[c]c(N=Cc2cnc[nH]2)cc(Cl)c1 | 421.5 |
| C-H | O=C(O)c1c(N=[C]c2cnc[nH]2)cc(Cl)cc1C(F)(F)F + [H] (hydrogen atom) | 419.5 |
| N-H | O=C(O)c1c(N=CC2=CN=C[N]2)cc(Cl)cc1C(F)(F)F + [H] (hydrogen atom) | 407.1 |
| C-Cl | O=C(O)c1c(N=Cc2cnc[nH]2)c[c]cc1C(F)(F)F + [Cl] (chlorine atom) | 402.9 |
| C-N | O=C(O)c1[c]cc(Cl)cc1C(F)(F)F + [N]=Cc1cnc[nH]1 | 401.3 |

### C=CC(=C)C(=O)O

| bond | radicals formed | enthalpy of homolysis (kJ/mol) |
| --- | --- | --- |
| C-C | [CH]=C (vinyl radical) + C=[C]C(=O)O | 480.0 |
| C-H | [CH]=C(C=C)C(=O)O + [H] (hydrogen atom) | 471.0 |
| C-H | [CH]=CC(=C)C(=O)O + [H] (hydrogen atom) | 465.1 |
| O-H | C=CC(=C)C([O])=O + [H] (hydrogen atom) | 455.8 |
| C-O | C=CC(=C)[C]=O + [OH] (hydroxyl radical) | 449.5 |
| C-H | C=[C]C(=C)C(=O)O + [H] (hydrogen atom) | 421.2 |
| C-C | C=[C]C=C + O=[C]O | 385.9 |

### NCC1CCN([N+](=O)[O-])C(=O)C1

| bond | radicals formed | enthalpy of homolysis (kJ/mol) |
| --- | --- | --- |
| C-H | NCC1[CH]CN([N+](=O)[O-])C(=O)C1 + [H] (hydrogen atom) | 423.3 |
| N-H | [NH]CC1CCN([N+](=O)[O-])C(=O)C1 + [H] (hydrogen atom) | 416.9 |
| C-H | NC[C]1CCN([N+](=O)[O-])C(=O)C1 + [H] (hydrogen atom) | 409.9 |
| C-H | NCC1C[CH]N([N+](=O)[O-])C(=O)C1 + [H] (hydrogen atom) | 399.5 |
| C-H | NCC1[CH]C(=O)N([N+](=O)[O-])CC1 + [H] (hydrogen atom) | 393.8 |
| C-H | N[CH]C1CCN([N+](=O)[O-])C(=O)C1 + [H] (hydrogen atom) | 386.3 |
| C-N | [NH2] (amino radical) + [CH2]C1CCN([N+](=O)[O-])C(=O)C1 | 362.3 |
| C-C | [CH2]N + O=C1C[CH]CCN1[N+](=O)[O-] | 345.7 |
| N-N | NCC1CC[N]C(=O)C1 + O=[N+][O-] | 188.5 |

### c1ccc(-c2ccc(C3CO3)cc2)cc1

| bond | radicals formed | enthalpy of homolysis (kJ/mol) |
| --- | --- | --- |
| C-C | [c]1ccccc1 (phenyl radical) + [c]1ccc(C2CO2)cc1 | 494.9 |
| C-H | [c]1ccc(-c2ccc(C3CO3)cc2)cc1 + [H] (hydrogen atom) | 472.7 |
| C-H | [c]1cc(-c2ccccc2)ccc1C1CO1 + [H] (hydrogen atom) | 472.0 |
| C-H | [c]1cccc(-c2ccc(C3CO3)cc2)c1 + [H] (hydrogen atom) | 471.0 |
| C-H | [c]1cc(C2CO2)ccc1-c1ccccc1 + [H] (hydrogen atom) | 470.8 |
| C-H | [c]1ccccc1-c1ccc(C2CO2)cc1 + [H] (hydrogen atom) | 470.5 |
| C-C | [c]1ccc(-c2ccccc2)cc1 + [CH]1CO1 | 460.7 |
| C-H | [CH]1OC1c1ccc(-c2ccccc2)cc1 + [H] (hydrogen atom) | 432.8 |
| C-H | c1ccc(-c2ccc([C]3CO3)cc2)cc1 + [H] (hydrogen atom) | 403.2 |

### CC(=O)OCC(N)(O)CN

| bond | radicals formed | enthalpy of homolysis (kJ/mol) |
| --- | --- | --- |
| O-H | CC(=O)OCC(N)([O])CN + [H] (hydrogen atom) | 445.2 |
| N-H | CC(=O)OCC([NH])(O)CN + [H] (hydrogen atom) | 427.0 |
| C-H | CC(=O)O[CH]C(N)(O)CN + [H] (hydrogen atom) | 421.5 |
| N-H | CC(=O)OCC(N)(O)C[NH] + [H] (hydrogen atom) | 418.9 |
| C-O | C[C]=O (acetyl radical) + NCC(N)(O)C[O] | 414.6 |
| C-H | [CH2]C(=O)OCC(N)(O)CN + [H] (hydrogen atom) | 412.3 |
| C-O | CC(=O)OC[C](N)CN + [OH] (hydroxyl radical) | 401.9 |
| C-H | CC(=O)OCC(N)(O)[CH]N + [H] (hydrogen atom) | 393.2 |
| C-C | [CH3] (methyl radical) + NCC(N)(O)CO[C]=O | 391.4 |
| C-O | CC([O])=O + [CH2]C(N)(O)CN | 376.5 |
| C-N | [CH2]C(N)(O)COC(C)=O + [NH2] (amino radical) | 370.8 |
| C-N | CC(=O)OC[C](O)CN + [NH2] (amino radical) | 361.9 |
| C-C | [CH2]OC(C)=O + NC[C](N)O | 354.4 |
| C-C | CC(=O)OC[C](N)O + [CH2]N | 325.5 |

### CC(C)(C)c1cc(S)nc(-c2ccccc2)n1

| bond | radicals formed | enthalpy of homolysis (kJ/mol) |
| --- | --- | --- |
| C-C | CC(C)(C)c1cc(S)n[c]n1 + [c]1ccccc1 (phenyl radical) | 490.9 |
| C-H | CC(C)(C)c1[c]c(S)nc(-c2ccccc2)n1 + [H] (hydrogen atom) | 476.8 |
| C-H | CC(C)(C)c1cc(S)nc(-c2[c]cccc2)n1 + [H] (hydrogen atom) | 475.6 |
| C-H | CC(C)(C)c1cc(S)nc(-c2cc[c]cc2)n1 + [H] (hydrogen atom) | 471.7 |
| C-H | CC(C)(C)c1cc(S)nc(-c2c[c]ccc2)n1 + [H] (hydrogen atom) | 471.2 |
| C-H | [CH2]C(C)(C)c1cc(S)nc(-c2ccccc2)n1 + [H] (hydrogen atom) | 429.0 |
| C-C | C[C](C)C (tert-butyl radical) + Sc1c[c]nc(-c2ccccc2)n1 | 405.9 |
| S-H | CC(C)(C)c1cc([S])nc(-c2ccccc2)n1 + [H] (hydrogen atom) | 371.6 |
| C-S | CC(C)(C)c1c[c]nc(-c2ccccc2)n1 + [SH] (sulfanyl radical) | 355.2 |
| C-C | [CH3] (methyl radical) + C[C](C)c1cc(S)nc(-c2ccccc2)n1 | 322.8 |